# Enthalpies of homolysis of C=Cc1cccc(OCCl)c1 (calculated, gas phase, 298.15 K, from a machine-learned potential, ±2 kJ/mol)

| bond | radicals formed | enthalpy of homolysis (kJ/mol) |
| --- | --- | --- |
| C-C | vinyl radical ([CH]=C) + ClCOc1c[c]ccc1 | 486.0 |
| C-O | C=Cc1c[c]ccc1 + [O]CCl | 419.1 |
| C-O | C=Cc1cccc([O])c1 + [CH2]Cl | 276.9 |
| C-Cl | [CH2]Oc1cccc(C=C)c1 + chlorine atom ([Cl]) | 345.9 |
| C-H | [CH]=Cc1cccc(OCCl)c1 + hydrogen atom ([H]) | 464.5 |
| C-H | C=[C]c1cccc(OCCl)c1 + hydrogen atom ([H]) | 433.0 |
| C-H | C=Cc1[c]ccc(OCCl)c1 + hydrogen atom ([H]) | 474.7 |
| C-H | C=Cc1c[c]cc(OCCl)c1 + hydrogen atom ([H]) | 472.6 |
| C-H | C=Cc1cc[c]c(OCCl)c1 + hydrogen atom ([H]) | 474.8 |
| C-H | C=Cc1cccc(O[CH]Cl)c1 + hydrogen atom ([H]) | 409.7 |
| C-H | C=Cc1[c]c(OCCl)ccc1 + hydrogen atom ([H]) | 470.3 |